## Conformers (calculated, isolated molecules, atoms numbered as in the SMILES, hydrogens last, ±0.4 kJ/mol)

### OC/C=C(/C1CC1)[C@@H]1CO1

conformer: shape | ΔE (kJ/mol)
1: H11-O1-C2-C3 -78°; O1-C2-C3-C4 42°; C3-C4-C5-C6 27°; C3-C4-C8-C9 96°; hydrogen bond O1-H···O10 1.94 Å | 0.00
2: H11-O1-C2-C3 -78°; O1-C2-C3-C4 55°; C3-C4-C5-C6 -28°; C3-C4-C8-C9 84°; hydrogen bond O1-H···O10 1.97 Å | 1.84
3: H11-O1-C2-C3 -179°; O1-C2-C3-C4 160°; C3-C4-C5-C6 -26°; C3-C4-C8-C9 89° | 6.28
4: H11-O1-C2-C3 -52°; O1-C2-C3-C4 122°; C3-C4-C5-C6 91°; C3-C4-C8-C9 -62° | 6.98
5: H11-O1-C2-C3 70°; O1-C2-C3-C4 146°; C3-C4-C5-C6 -25°; C3-C4-C8-C9 94° | 9.45

### OC/C=C(/F)C1CC1

1: H9-O1-C2-C3 -51°; O1-C2-C3-C4 118°; C3-C4-C6-C7 -118° | 0.00
2: H9-O1-C2-C3 168°; O1-C2-C3-C4 103°; C3-C4-C6-C7 -109° | 0.95
3: H9-O1-C2-C3 -55°; O1-C2-C3-C4 122°; C3-C4-C6-C7 48° | 1.17
4: H9-O1-C2-C3 173°; O1-C2-C3-C4 127°; C3-C4-C6-C7 47° | 5.87
5: H9-O1-C2-C3 -42°; O1-C2-C3-C4 104°; C3-C4-C6-C7 -27° | 9.45

### OC/C=C(\F)C1CC1

1: H9-O1-C2-C3 -61°; O1-C2-C3-C4 120°; C3-C4-C6-C7 94° | 0.00
2: H9-O1-C2-C3 59°; O1-C2-C3-C4 -118°; C3-C4-C6-C7 91° | 0.13
3: H9-O1-C2-C3 177°; O1-C2-C3-C4 129°; C3-C4-C6-C7 94° | 3.69
4: H9-O1-C2-C3 65°; O1-C2-C3-C4 117°; C3-C4-C6-C7 94° | 5.37

### OC/C=C(/c1ccc(C(F)(F)F)cc1)C1CC1

1: H18-O1-C2-C3 -59°; O1-C2-C3-C4 128°; C3-C4-C5-C6 36°; C7-C8-C9-F10 -138°; C3-C4-C15-C16 -136° | 0.00
2: H18-O1-C2-C3 -60°; O1-C2-C3-C4 134°; C3-C4-C5-C6 -32°; C7-C8-C9-F10 -98°; C3-C4-C15-C16 59° | 0.85
3: H18-O1-C2-C3 173°; O1-C2-C3-C4 134°; C3-C4-C5-C6 -145°; C7-C8-C9-F10 49°; C3-C4-C15-C16 -64° | 2.28
4: H18-O1-C2-C3 178°; O1-C2-C3-C4 153°; C3-C4-C5-C6 -33°; C7-C8-C9-F10 -114°; C3-C4-C15-C16 131° | 3.48
5: H18-O1-C2-C3 55°; O1-C2-C3-C4 73°; C3-C4-C5-C6 141°; C7-C8-C9-F10 63°; C3-C4-C15-C16 74° | 4.67

### OC/C=C(\c1ccc(C(F)(F)F)cc1)C1CC1

1: H18-O1-C2-C3 -51°; O1-C2-C3-C4 116°; C3-C4-C5-C6 126°; C7-C8-C9-F10 -165°; C3-C4-C15-C16 -87° | 0.00
2: H18-O1-C2-C3 60°; O1-C2-C3-C4 -127°; C3-C4-C5-C6 -59°; C7-C8-C9-F10 142°; C3-C4-C15-C16 21° | 0.57
3: H18-O1-C2-C3 -169°; O1-C2-C3-C4 -102°; C3-C4-C5-C6 52°; C7-C8-C9-F10 57°; C3-C4-C15-C16 -98° | 0.86
4: H18-O1-C2-C3 -58°; O1-C2-C3-C4 120°; C3-C4-C5-C6 115°; C7-C8-C9-F10 86°; C3-C4-C15-C16 95° | 1.92
5: H18-O1-C2-C3 -63°; O1-C2-C3-C4 -126°; C3-C4-C5-C6 120°; C7-C8-C9-F10 144°; C3-C4-C15-C16 24° | 6.00

### OC/C=C(/c1ccccc1)C1CC1

1: H14-O1-C2-C3 56°; O1-C2-C3-C4 -128°; C3-C4-C5-C6 -36°; C3-C4-C11-C12 136° | 0.00
2: H14-O1-C2-C3 -58°; O1-C2-C3-C4 133°; C3-C4-C5-C6 147°; C3-C4-C11-C12 130° | 0.96
3: H14-O1-C2-C3 172°; O1-C2-C3-C4 133°; C3-C4-C5-C6 35°; C3-C4-C11-C12 -134° | 3.09
4: H14-O1-C2-C3 177°; O1-C2-C3-C4 151°; C3-C4-C5-C6 147°; C3-C4-C11-C12 131° | 4.36
5: H14-O1-C2-C3 -37°; O1-C2-C3-C4 108°; C3-C4-C5-C6 151°; C3-C4-C11-C12 -31° | 5.79